Calculated bond dissociation enthalpy by substituent (gas phase, 298.15 K, ±0.5 kcal/mol)

substituent: molecule | product | bond dissociation enthalpy (kcal/mol)
H: CNC(=O)NCBr | CNC(=O)[N]CBr + [H] | 103.6
methylthio: CSCNC(=O)NCBr | CSCNC(=O)[N]CBr + [H] | 103.8
amino: NCNC(=O)NCBr | NCNC(=O)[N]CBr + [H] | 104.1
isopropyl: CC(C)CNC(=O)NCBr | CC(C)CNC(=O)[N]CBr + [H] | 104.2
formyl: O=CCNC(=O)NCBr | O=CCNC(=O)[N]CBr + [H] | 104.5
hydroxymethyl: O=C(NCBr)NCCO | O=C([N]CBr)NCCO + [H] | 104.6
hydroxy: O=C(NCO)NCBr | O=C([N]CBr)NCO + [H] | 104.7
fluoro: O=C(NCF)NCBr | O=C([N]CBr)NCF + [H] | 104.7
bromo: O=C(NCBr)NCBr | O=C([N]CBr)NCBr + [H] | 104.8
acetoxy: CC(=O)OCNC(=O)NCBr | CC(=O)OCNC(=O)[N]CBr + [H] | 105.0
methylsulfonyl: CS(=O)(=O)CNC(=O)NCBr | CS(=O)(=O)CNC(=O)[N]CBr + [H] | 105.0
acetamido: CC(=O)NCNC(=O)NCBr | CC(=O)NCNC(=O)[N]CBr + [H] | 105.2

bromo: CC(=O)CC(C)(C)Br | [CH2]C(C)(Br)CC(C)=O + [H] | 99.9
mercapto: CC(=O)CC(C)(C)S | [CH2]C(C)(S)CC(C)=O + [H] | 100.7
methylthio: CSC(C)(C)CC(C)=O | [CH2]C(C)(CC(C)=O)SC + [H] | 100.7
methylsulfonyl: CC(=O)CC(C)(C)S(C)(=O)=O | [CH2]C(C)(CC(C)=O)S(C)(=O)=O + [H] | 100.9
acetyl: CC(=O)CC(C)(C)C(C)=O | [CH2]C(C)(CC(C)=O)C(C)=O + [H] | 101.3
H: CC(=O)CC(C)C | [CH2]C(C)CC(C)=O + [H] | 101.7
tert-butyl: CC(=O)CC(C)(C)C(C)(C)C | [CH2]C(C)(CC(C)=O)C(C)(C)C + [H] | 101.8
phenyl: CC(=O)CC(C)(C)c1ccccc1 | [CH2]C(C)(CC(C)=O)c1ccccc1 + [H] | 101.8
formyl: CC(=O)CC(C)(C)C=O | [CH2]C(C)(C=O)CC(C)=O + [H] | 102.2
methyl: CC(=O)CC(C)(C)C | [CH2]C(C)(C)CC(C)=O + [H] | 102.4
methoxycarbonyl: COC(=O)C(C)(C)CC(C)=O | [CH2]C(C)(CC(C)=O)C(=O)OC + [H] | 102.4
acetamido: CC(=O)CC(C)(C)NC(C)=O | [CH2]C(C)(CC(C)=O)NC(C)=O + [H] | 103.2